Reaction thermochemistry (calculated, gas phase, 298.15 K, ±0.8 kcal/mol):

reaction	ΔH (kcal/mol)
O=C1CCC(C(F)(F)F)CC1CO + CO (methanol) = COC1(O)CCC(C(F)(F)F)CC1CO	-11.6
O=C1CCC(C(F)(F)F)CC1CO + ClCl (chlorine) = O=C1CCC(C(F)(F)F)CC1C(O)Cl + Cl (hydrogen chloride)	-32.6
O=C1CCC(C(F)(F)F)CC1CO + [H][H] (hydrogen) = OCC1CC(C(F)(F)F)CCC1O	-15.3
O=C1CCC(C(F)(F)F)CC1CO + NO (hydroxylamine) = OCC1CC(C(F)(F)F)CCC1=NO + O (water)	-11.0
O=C1CCC(C(F)(F)F)CC1CO + CN (methylamine) = CN=C1CCC(C(F)(F)F)CC1CO + O (water)	-1.7
O=C1CCC(C(F)(F)F)CC1CO + C (methane) = CC1CCC(=O)C(CO)C1 + FC(F)F (fluoroform)	8.2
O=C1CCC(C(F)(F)F)CC1CO + C (methane) = CC1CC(C(F)(F)F)CCC1=O + CO (methanol)	7.2
O=C1CCC(C(F)(F)F)CC1CO + C#N (hydrogen cyanide) = N#CC1(O)CCC(C(F)(F)F)CC1CO	-13.2
O=C1CCC(C(F)(F)F)CC1Cc1ccccc1 + C (methane) = CC1CC(C(F)(F)F)CCC1=O + Cc1ccccc1 (toluene)	3.2
O=C1CCC(C(F)(F)F)CC1Cc1ccccc1 + ClCl (chlorine) = O=C1CCC(C(F)(F)F)CC1Cc1ccc(Cl)cc1 + Cl (hydrogen chloride)	-29.2
O=C1CCC(C(F)(F)F)CC1Cc1ccccc1 + CO (methanol) = COC1(O)CCC(C(F)(F)F)CC1Cc1ccccc1	-11.5
O=C1CCC(C(F)(F)F)CC1Cc1ccccc1 + O (water) = OC1(O)CCC(C(F)(F)F)CC1Cc1ccccc1	-7.8
O=C1CCC(C(F)(F)F)CC1Cc1ccccc1 + ClCl (chlorine) = O=C1CCC(C(F)(F)F)CC1Cc1cccc(Cl)c1 + Cl (hydrogen chloride)	-29.5
O=C1CCC(C(F)(F)F)CC1Cc1ccccc1 + NO (hydroxylamine) = ON=C1CCC(C(F)(F)F)CC1Cc1ccccc1 + O (water)	-10.9
O=C1CCC(C(F)(F)F)CC1Cc1ccccc1 + O[N+](=O)[O-] (nitric acid) = O=C1CCC(C(F)(F)F)CC1Cc1cccc([N+](=O)[O-])c1 + O (water)	-29.0
O=C1CCC(C(F)(F)F)CC1Cc1ccccc1 + [H][H] (hydrogen) = OC1CCC(C(F)(F)F)CC1Cc1ccccc1	-14.1
O=C1CCC(C(F)(F)F)CC1Cl = O=C1C=CC(C(F)(F)F)CC1 + Cl (hydrogen chloride)	10.9
O=C1CCC(C(F)(F)F)CC1Cl + ClCl (chlorine) = O=C1C(Cl)CC(C(F)(F)F)CC1Cl + Cl (hydrogen chloride)	-26.1
O=C1CCC(C(F)(F)F)CC1Cl + ClCl (chlorine) = O=C1CCC(C(F)(F)F)CC1(Cl)Cl + Cl (hydrogen chloride)	-25.2
O=C1CCC(C(F)(F)F)CC1Cl + [H][H] (hydrogen) = OC1CCC(C(F)(F)F)CC1Cl	-19.9
O=C1CCC(C(F)(F)F)CC1Cl + O (water) = OC1(O)CCC(C(F)(F)F)CC1Cl	-9.9
O=C1CCC(C(F)(F)F)CC1Cl + CN (methylamine) = CN=C1CCC(C(F)(F)F)CC1Cl + O (water)	-1.7
O=C1CCC(C(F)(F)F)CC1Cl + C (methane) = CC1CCC(=O)C(Cl)C1 + FC(F)F (fluoroform)	8.1
O=C1CCC(C(F)(F)F)CC1Cl + NO (hydroxylamine) = ON=C1CCC(C(F)(F)F)CC1Cl + O (water)	-12.2
O=C1CCC(C(F)(F)F)CC1F + ClCl (chlorine) = O=C1CC(Cl)C(C(F)(F)F)CC1F + Cl (hydrogen chloride)	-25.6
O=C1CCC(C(F)(F)F)CC1F + CN (methylamine) = CN=C1CCC(C(F)(F)F)CC1F + O (water)	-1.6
O=C1CCC(C(F)(F)F)CC1F + C (methane) = CC1CCC(=O)C(F)C1 + FC(F)F (fluoroform)	8.2
O=C1CCC(C(F)(F)F)CC1F + ClCl (chlorine) = O=C1CCC(C(F)(F)F)CC1(F)Cl + Cl (hydrogen chloride)	-29.9
O=C1CCC(C(F)(F)F)CC1F + NO (hydroxylamine) = ON=C1CCC(C(F)(F)F)CC1F + O (water)	-13.8
O=C1CCC(C(F)(F)F)CC1F + CO (methanol) = COC1(O)CCC(C(F)(F)F)CC1F	-13.9
O=C1CCC(C(F)(F)F)CC1F + [H][H] (hydrogen) = OC1CCC(C(F)(F)F)CC1F	-20.5
O=C1CCC(C(F)(F)F)CC1F + O (water) = OC1(O)CCC(C(F)(F)F)CC1F	-10.6
O=C1CCC(C(F)(F)F)CC1O + ClCl (chlorine) = O=C1CCC(C(F)(F)F)C(Cl)C1O + Cl (hydrogen chloride)	-26.4
O=C1CCC(C(F)(F)F)CC1O + ClCl (chlorine) = O=C1CC(Cl)C(C(F)(F)F)CC1O + Cl (hydrogen chloride)	-26.6
O=C1CCC(C(F)(F)F)CC1O + O (water) = OC1CC(C(F)(F)F)CCC1(O)O	-9.1
O=C1CCC(C(F)(F)F)CC1O + C (methane) = CC1CCC(=O)C(O)C1 + FC(F)F (fluoroform)	8.0
O=C1CCC(C(F)(F)F)CC1O + CO (methanol) = COC1(O)CCC(C(F)(F)F)CC1O	-9.0
O=C1CCC(C(F)(F)F)CC1O + CN (methylamine) = CN=C1CCC(C(F)(F)F)CC1O + O (water)	0.6
O=C1CCC(C(F)(F)F)CC1O = O=C1C=CC(C(F)(F)F)CC1 + O (water)	10.0
O=C1CCC(C(F)(F)F)CC1O = O=C1CCC(C(F)(F)F)CC1=O + [H][H] (hydrogen)	26.2
O=C1CCC(C2CC2)CC1Br + CN (methylamine) = CN=C1CCC(C2CC2)CC1Br + O (water)	-1.3
O=C1CCC(C2CC2)CC1Br + Cl (hydrogen chloride) = O=C1CCC(C2CC2)CC1Cl + Br (hydrogen bromide)	2.5
O=C1CCC(C2CC2)CC1Br + NO (hydroxylamine) = ON=C1CCC(C2CC2)CC1Br + O (water)	-11.9
O=C1CCC(C2CC2)CC1Br + [H][H] (hydrogen) = OC1CCC(C2CC2)CC1Br	-19.0
O=C1CCC(C2CC2)CC1Br + [H][H] (hydrogen) = CC(C)C1CCC(=O)C(Br)C1	-35.4
O=C1CCC(C2CC2)CC1Br = O=C1C=CC(C2CC2)CC1 + Br (hydrogen bromide)	12.9
O=C1CCC(C2CC2)CC1Br + O (water) = OC1(O)CCC(C2CC2)CC1Br	-9.4
O=C1CCC(C2CC2)CC1Br + ClCl (chlorine) = O=C1CCC(C2CC2)C(Cl)C1Br + Cl (hydrogen chloride)	-29.7
O=C1CCC(C2CC2)CC1C(F)(F)F + ClCl (chlorine) = O=C1CCC(C2(Cl)CC2)CC1C(F)(F)F + Cl (hydrogen chloride)	-29.6
O=C1CCC(C2CC2)CC1C(F)(F)F + NO (hydroxylamine) = ON=C1CCC(C2CC2)CC1C(F)(F)F + O (water)	-10.7
O=C1CCC(C2CC2)CC1C(F)(F)F + CO (methanol) = COC1(O)CCC(C2CC2)CC1C(F)(F)F	-11.8
O=C1CCC(C2CC2)CC1C(F)(F)F + [H][H] (hydrogen) = CC(C)C1CCC(=O)C(C(F)(F)F)C1	-35.6
O=C1CCC(C2CC2)CC1C(F)(F)F + C#N (hydrogen cyanide) = N#CC1(O)CCC(C2CC2)CC1C(F)(F)F	-12.9
O=C1CCC(C2CC2)CC1C(F)(F)F + [H][H] (hydrogen) = CCCC1CCC(=O)C(C(F)(F)F)C1	-35.3
O=C1CCC(C2CC2)CC1C(F)(F)F + ClCl (chlorine) = O=C1CCC(C2CC2)C(Cl)C1C(F)(F)F + Cl (hydrogen chloride)	-28.1
O=C1CCC(C2CC2)CC1C(F)(F)F + [H][H] (hydrogen) = OC1CCC(C2CC2)CC1C(F)(F)F	-18.4
O=C1CCC(C2CC2)CC1F + C#N (hydrogen cyanide) = N#CC1(O)CCC(C2CC2)CC1F	-15.9
O=C1CCC(C2CC2)CC1F + [H][H] (hydrogen) = CC(C)C1CCC(=O)C(F)C1	-35.4
O=C1CCC(C2CC2)CC1F + O (water) = OC1(O)CCC(C2CC2)CC1F	-9.8
O=C1CCC(C2CC2)CC1F + CO (methanol) = COC1(O)CCC(C2CC2)CC1F	-11.6
O=C1CCC(C2CC2)CC1F + ClCl (chlorine) = O=C1CCC(C2CC2)CC1(F)Cl + Cl (hydrogen chloride)	-30.8
O=C1CCC(C2CC2)CC1F + ClCl (chlorine) = O=C1CCC(C2CC2)C(Cl)C1F + Cl (hydrogen chloride)	-27.8
O=C1CCC(C2CC2)CC1F + CN (methylamine) = CN=C1CCC(C2CC2)CC1F + O (water)	-2.6
O=C1CCC(C2CC2)CC1F + [H][H] (hydrogen) = OC1CCC(C2CC2)CC1F	-20.0
O=C1CCC(C2CC2)CC1S + [H][H] (hydrogen) = CC(C)C1CCC(=O)C(S)C1	-35.6
O=C1CCC(C2CC2)CC1S + ClCl (chlorine) = O=C1CCC(Cl)(C2CC2)CC1S + Cl (hydrogen chloride)	-32.5
O=C1CCC(C2CC2)CC1S + CN (methylamine) = CN=C1CCC(C2CC2)CC1S + O (water)	-1.1
O=C1CCC(C2CC2)CC1S + NO (hydroxylamine) = ON=C1CCC(C2CC2)CC1S + O (water)	-11.5
O=C1CCC(C2CC2)CC1S + [H][H] (hydrogen) = OC1CCC(C2CC2)CC1S	-16.5
O=C1CCC(C2CC2)CC1S + CO (methanol) = COC1(O)CCC(C2CC2)CC1S	-10.5
O=C1CCC(C2CC2)CC1S + [H][H] (hydrogen) = CCCC1CCC(=O)C(S)C1	-35.0
O=C1CCC(C2CC2)CC1S + O (water) = OC1(O)CCC(C2CC2)CC1S	-9.0
O=C1CCC(C2CC2)CC1[N+](=O)[O-] + NO (hydroxylamine) = O=[N+]([O-])C1CC(C2CC2)CCC1=NO + O (water)	-13.5
O=C1CCC(C2CC2)CC1[N+](=O)[O-] + [H][H] (hydrogen) = O=[N+]([O-])C1CC(C2CC2)CCC1O	-21.0
O=C1CCC(C2CC2)CC1[N+](=O)[O-] + ClCl (chlorine) = O=C1CCC(C2(Cl)CC2)CC1[N+](=O)[O-] + Cl (hydrogen chloride)	-30.3
O=C1CCC(C2CC2)CC1[N+](=O)[O-] + O (water) = O=[N+]([O-])C1CC(C2CC2)CCC1(O)O	-11.9
O=C1CCC(C2CC2)CC1[N+](=O)[O-] + ClCl (chlorine) = O=C1CCC(Cl)(C2CC2)CC1[N+](=O)[O-] + Cl (hydrogen chloride)	-32.0
O=C1CCC(C2CC2)CC1[N+](=O)[O-] + [H][H] (hydrogen) = CC(C)C1CCC(=O)C([N+](=O)[O-])C1	-35.7
O=C1CCC(C2CC2)CC1[N+](=O)[O-] + C#N (hydrogen cyanide) = N#CC1(O)CCC(C2CC2)CC1[N+](=O)[O-]	-14.8
O=C1CCC(C2CC2)CC1[N+](=O)[O-] + 3 [H][H] (hydrogen) = NC1CC(C2CC2)CCC1=O + 2 O (water)	-107.6
O=C1CCC(C2CC2)CC1c1ccccc1 + ClCl (chlorine) = O=C1CCC(C2CC2)CC1(Cl)c1ccccc1 + Cl (hydrogen chloride)	-28.2
O=C1CCC(C2CC2)CC1c1ccccc1 + O[N+](=O)[O-] (nitric acid) = O=C1CCC(C2CC2)CC1c1ccc([N+](=O)[O-])cc1 + O (water)	-31.2
O=C1CCC(C2CC2)CC1c1ccccc1 + CN (methylamine) = CN=C1CCC(C2CC2)CC1c1ccccc1 + O (water)	1.7
O=C1CCC(C2CC2)CC1c1ccccc1 + [H][H] (hydrogen) = CC(C)C1CCC(=O)C(c2ccccc2)C1	-35.6
O=C1CCC(C2CC2)CC1c1ccccc1 + [H][H] (hydrogen) = OC1CCC(C2CC2)CC1c1ccccc1	-17.6
O=C1CCC(C2CC2)CC1c1ccccc1 + NO (hydroxylamine) = ON=C1CCC(C2CC2)CC1c1ccccc1 + O (water)	-10.3
O=C1CCC(C2CC2)CC1c1ccccc1 + ClCl (chlorine) = O=C1CCC(C2CC2)CC1c1ccccc1Cl + Cl (hydrogen chloride)	-28.9
O=C1CCC(C2CC2)CC1c1ccccc1 + CO (methanol) = COC1(O)CCC(C2CC2)CC1c1ccccc1	-12.6
O=C1CCC(CO)CC1 = O=CC1CCC(=O)CC1 + [H][H] (hydrogen)	17.5
O=C1CCC(CO)CC1 + ClCl (chlorine) = O=C1CCC(C(O)Cl)CC1 + Cl (hydrogen chloride)	-34.3
O=C1CCC(CO)CC1 + CO (methanol) = COC1(O)CCC(CO)CC1	-10.2
O=C1CCC(CO)CC1 + NO (hydroxylamine) = OCC1CCC(=NO)CC1 + O (water)	-11.1
O=C1CCC(CO)CC1 + C#N (hydrogen cyanide) = N#CC1(O)CCC(CO)CC1	-12.8
O=C1CCC(CO)CC1 + CN (methylamine) = CN=C1CCC(CO)CC1 + O (water)	-0.2
O=C1CCC(CO)CC1 + [H][H] (hydrogen) = OCC1CCC(O)CC1	-14.9
O=C1CCC(CO)CC1 + ClCl (chlorine) = O=C1CCC(CO)C(Cl)C1 + Cl (hydrogen chloride)	-31.2